**Bonds broken and formed, calculated (gas phase, 298.15 K, bond dissociation enthalpies in kJ/mol, from a machine-learned potential, ±3 kJ/mol)**

C=CC(N)CC(C=C)c1ccco1 + chloromethane (CCl) → C=CC(CC(C)N)c1ccco1 + vinyl chloride (C=CCl)
Broken: C-C in C=CC(N)CC(C=C)c1ccco1 392.5, C-Cl in chloromethane (CCl) 349.7
Formed: C-C in C=CC(CC(C)N)c1ccco1 348.4, C-Cl in vinyl chloride (C=CCl) 396.0
ΔH = 742.2 - 744.4 = -2.2 kJ/mol